Vibrations of C#CCO/C=C/C1CC1, C8H10O, calculated (isolated molecules, harmonic):

Harmonic vibrations (cm^-1): 48, 68, 139, 171, 181, 254, 290, 332, 422, 470, 548, 637, 643, 682, 785, 816, 830, 856, 914, 934, 964, 996, 1029, 1050, 1058, 1081, 1127, 1142, 1204, 1213, 1234, 1301, 1332, 1360, 1399, 1412, 1471, 1496, 1514, 1709, 2178, 3038, 3121, 3144, 3146, 3155, 3181, 3212, 3234, 3247, 3463
Zero-point energy: 99.0 kcal/mol
Entropy at 298.15 K (vibrations below 60 cm^-1 counted as 60): 400.0 J/(mol K)
Rotational constants (GHz): 3.032, 0.895, 0.750